Calculated positions (bohr), a molecule relaxed and distorted. Atoms in the order of the SMILES, hydrogens last

**C#C[C@H](CCOC)OC(C)=O**

0.0374 hartree higher:
23
positions
C -1.349 0.238 7.698
C -0.714 -0.105 5.541
C 0.128 -0.463 2.935
C 1.966 1.409 2.035
C 2.855 1.414 -0.572
O 0.942 1.761 -2.403
C 1.823 1.138 -4.839
O -2.098 -0.699 1.394
C -1.920 -2.288 -0.589
C -4.225 -2.087 -2.213
O -0.145 -3.661 -0.973
H -1.928 0.526 9.598
H 1.200 -2.217 2.785
H 0.610 3.475 2.100
H 3.283 1.972 3.396
H 3.677 -0.477 -0.765
H 4.361 2.802 -0.876
H 3.460 2.289 -5.358
H 2.344 -0.861 -4.939
H 0.296 1.511 -6.158
H -5.921 -2.260 -1.067
H -4.236 -0.221 -3.082
H -4.179 -3.538 -3.658

Relaxed:
23
positions
C -1.349 0.238 7.698
C -0.714 -0.105 5.541
C 0.128 -0.463 2.935
C 1.740 1.754 2.044
C 2.855 1.414 -0.572
O 0.942 1.761 -2.403
C 1.823 1.138 -4.839
O -2.098 -0.699 1.394
C -1.920 -2.288 -0.589
C -4.225 -2.087 -2.213
O -0.145 -3.661 -0.973
H -1.928 0.526 9.598
H 1.200 -2.217 2.785
H 0.610 3.475 2.100
H 3.283 1.972 3.396
H 3.677 -0.477 -0.765
H 4.361 2.802 -0.876
H 3.460 2.289 -5.358
H 2.344 -0.861 -4.939
H 0.296 1.511 -6.158
H -5.921 -2.260 -1.067
H -4.236 -0.221 -3.082
H -4.179 -3.538 -3.658